Computed conformers (gas phase, atoms numbered as in the SMILES, hydrogens last, ±0.4 kJ/mol)

**NC(=O)[C@@H]1CN(C=O)CCO1**

| conformer | shape | energy above the lowest (kJ/mol) |
| --- | --- | --- |
| 1 | H12-N1-C2-O3 1°; N1-C2-C4-C5 128°; C5-N6-C7-O8 177° | 0.00 |
| 2 | H12-N1-C2-O3 -1°; N1-C2-C4-C5 126°; C5-N6-C7-O8 -1° | 5.51 |
| 3 | H12-N1-C2-O3 -5°; N1-C2-C4-C5 152°; C5-N6-C7-O8 -4° | 15.72 |

**O[C@@H](c1cc[nH]c1)c1nnco1**

| conformer | shape | energy above the lowest (kJ/mol) |
| --- | --- | --- |
| 1 | H13-O1-C2-C3 -63°; O1-C2-C3-C4 -77°; O1-C2-C8-N9 -41° | 0.00 |
| 2 | H13-O1-C2-C3 -91°; O1-C2-C3-C4 75°; O1-C2-C8-N9 -22°; hydrogen bond O1-H···N9 2.27 Å | 0.56 |
| 3 | H13-O1-C2-C3 173°; O1-C2-C3-C4 -179°; O1-C2-C8-N9 111° | 3.03 |
| 4 | H13-O1-C2-C3 44°; O1-C2-C3-C4 -144°; O1-C2-C8-N9 126° | 4.38 |